Relaxed molecules, computed positions (Å). Atoms in the order of the SMILES, hydrogens last

C1: at (0.752, -1.563, 0.277)
C2: at (0.270, -0.127, 0.376)
C3: at (1.032, 0.798, -0.560)
N4: at (-1.167, -0.149, 0.088)
N5: at (-1.855, 1.040, 0.239)
O6: at (-2.861, 1.165, -0.440)
O7: at (-1.434, 1.831, 1.063)
H8: at (0.215, -2.205, 0.972)
H9: at (1.815, -1.611, 0.506)
H10: at (0.613, -1.950, -0.734)
H11: at (0.366, 0.223, 1.401)
H12: at (2.086, 0.825, -0.285)
H13: at (0.645, 1.814, -0.509)
H14: at (0.958, 0.443, -1.589)
H15: at (-1.438, -0.537, -0.806)

Bonds of each atom but hydrogen, with their lengths:
C1: C2 1.518, H8 1.088, H9 1.088, H10 1.091
C2: C1 1.518, C3 1.521, N4 1.466, H11 1.087
C3: C2 1.521, H12 1.090, H13 1.088, H14 1.091
N4: C2 1.466, N5 1.382, H15 1.012
N5: N4 1.382, O6 1.220, O7 1.217
O6: N5 1.220
O7: N5 1.217

Double bond: N5=O6

SMILES: CC(C)N[N+](=O)[O-]

---

N1: at (-1.515, -1.671, 0.319)
C2: at (-0.225, -1.065, -0.001)
C3: at (-0.387, 0.433, -0.220)
S4: at (-1.429, 0.775, -1.673)
C5: at (0.953, 1.113, -0.442)
C6: at (1.788, 1.240, 0.803)
O7: at (1.424, 0.927, 1.910)
H8: at (-1.776, -1.447, 1.271)
H9: at (-1.457, -2.678, 0.264)
H10: at (0.144, -1.511, -0.926)
H11: at (0.527, -1.218, 0.779)
H12: at (-0.862, 0.870, 0.658)
H13: at (-2.343, -0.153, -1.361)
H14: at (0.819, 2.129, -0.828)
H15: at (1.540, 0.589, -1.202)
H16: at (2.795, 1.669, 0.648)

Bonds of each atom but hydrogen, with their lengths:
N1: C2 1.461, H8 1.012, H9 1.010
C2: N1 1.461, C3 1.523, H10 1.091, H11 1.094
C3: C2 1.523, S4 1.820, C5 1.519, H12 1.090
S4: C3 1.820, H13 1.339
C5: C3 1.519, C6 1.504, H14 1.095, H15 1.094
C6: C5 1.504, O7 1.207, H16 1.105
O7: C6 1.207

Double bond: C6=O7

SMILES: NC[C@H](S)CC=O

---

C1: at (1.332, 0.128, 2.949)
N2: at (0.082, 0.846, 2.741)
C3: at (-0.431, 0.843, 1.573)
C4: at (0.085, 0.204, 0.363)
C5: at (-0.584, 0.272, -0.796)
C6: at (-0.118, -0.356, -2.040)
C7: at (-1.074, -0.837, -3.042)
O8: at (-0.371, 0.385, -3.242)
H9: at (1.534, 0.081, 4.015)
H10: at (2.162, 0.651, 2.470)
H11: at (1.298, -0.892, 2.561)
H12: at (-1.365, 1.389, 1.449)
H13: at (1.028, -0.326, 0.406)
H14: at (-1.522, 0.814, -0.854)
H15: at (0.860, -0.823, -2.004)
H16: at (-0.784, -1.648, -3.697)
H17: at (-2.135, -0.730, -2.851)

Bonds of each atom but hydrogen, with their lengths:
C1: N2 1.456, H9 1.086, H10 1.092, H11 1.092
N2: C1 1.456, C3 1.276
C3: N2 1.276, C4 1.462, H12 1.089
C4: C3 1.462, C5 1.340, H13 1.083
C5: C4 1.340, C6 1.469, H14 1.085
C6: C5 1.469, C7 1.466, O8 1.435, H15 1.084
C7: C6 1.466, O8 1.424, H16 1.082, H17 1.083
O8: C6 1.435, C7 1.424

Double bonds: N2=C3, C4=C5

SMILES: C/N=C\C=C\[C@H]1CO1